Computed enthalpies of isomers of C14H26ClN3O (isolated molecules, 298.15 K, ±0.013 eV)

isomer: relative enthalpy (eV)
Cc1[nH]cnc1[C@@](C)(CC(C)(C)C)O[C@H](Cl)N(C)C: 0.000
Cc1[nH]cnc1[C@@](C)(CC(C)(C)C)O[C@@H](Cl)N(C)C: 0.008